**Weakest bonds, calculated (isolated molecules, 298.15 K, from a machine-learned potential, ±2 kJ/mol)**

molecule: weakest bond; bond dissociation enthalpy (kJ/mol)
CS(=O)(=O)CC(=O)CC(=O)OO: O-O; 195.5
OOCCl: O-O; 183.7
CN(C)N1CCN([N+](=O)[O-])CC1: N-N; 204.6
CC(=O)CC=COO: O-O; 82.7
C=CCC1CN1[N+](=O)[O-]: N-N; 177.7
OOCC=CCl: O-O; 186.1
C#CCCCO[N+](=O)[O-]: N-O; 173.3
O=C(CCl)OO[N+](=O)[O-]: N-O; 115.8